## Bond dissociation enthalpies, calculated (isolated molecules, 298.15 K, from a machine-learned potential, ±0.02 eV)

### COC(=O)CCCCCC#N

bond: radicals formed | bond dissociation enthalpy (eV)
C-C: [CH2]CCCC(=O)OC + [CH2]C#N | 3.616
C-C: [CH2]C(=O)OC + [CH2]CCCC#N | 3.721
C-O: methyl radical, [CH3] + N#CCCCCCC([O])=O | 3.799
C-C: [CH2]CC(=O)OC + [CH2]CCC#N | 3.888
C-C: [CH2]CCC(=O)OC + [CH2]CC#N | 3.947
C-H: COC(=O)CCCC[CH]C#N + hydrogen atom, [H] | 4.002
C-H: COC(=O)[CH]CCCCC#N + hydrogen atom, [H] | 4.055
C-C: CO[C]=O + [CH2]CCCCC#N | 4.076
C-H: COC(=O)CCC[CH]CC#N + hydrogen atom, [H] | 4.271
C-H: COC(=O)CC[CH]CCC#N + hydrogen atom, [H] | 4.280
C-H: [CH2]OC(=O)CCCCCC#N + hydrogen atom, [H] | 4.291
C-H: COC(=O)C[CH]CCCC#N + hydrogen atom, [H] | 4.306
C-O: methoxy radical, C[O] + N#CCCCCC[C]=O | 4.358
C-C: [CH2]CCCCC(=O)OC + [C]#N | 5.264

### O=Cc1ccnc(C=O)c1

C-H: O=[C]c1ccnc(C=O)c1 + hydrogen atom, [H] | 3.986
C-H: O=[C]c1cc(C=O)ccn1 + hydrogen atom, [H] | 4.065
C-C: O=Cc1c[c]ncc1 + formyl radical, [CH]=O | 4.069
C-C: formyl radical, [CH]=O + O=Cc1c[c]ccn1 | 4.176
C-H: O=Cc1c[c]nc(C=O)c1 + hydrogen atom, [H] | 4.717
C-H: O=Cc1[c]cnc(C=O)c1 + hydrogen atom, [H] | 4.985
C-H: O=Cc1[c]c(C=O)ncc1 + hydrogen atom, [H] | 5.021

### O=C(F)CO

C-H: O=C(F)[CH]O + hydrogen atom, [H] | 3.631
C-O: [CH2]C(=O)F + hydroxyl radical, [OH] | 3.869
C-C: O=[C]F + [CH2]O | 4.004
O-H: [O]CC(=O)F + hydrogen atom, [H] | 4.733
C-F: O=[C]CO + fluorine atom, [F] | 5.269

### O=C1OCC(c2cccs2)C1c1ccc(Cl)cc1

C-H: O=C1OCC(c2cccs2)[C]1c1ccc(Cl)cc1 + hydrogen atom, [H] | 3.604
C-H: O=C1OC[C](c2cccs2)C1c1ccc(Cl)cc1 + hydrogen atom, [H] | 3.646
C-Cl: O=C1OCC(c2cccs2)C1c1cc[c]cc1 + chlorine atom, [Cl] | 4.211
C-H: O=C1O[CH]C(c2cccs2)C1c1ccc(Cl)cc1 + hydrogen atom, [H] | 4.223
C-C: O=C1[CH]C(c2cccs2)CO1 + Clc1cc[c]cc1 | 4.322
C-C: O=C1OC[CH]C1c1ccc(Cl)cc1 + [c]1cccs1 | 4.695
C-H: O=C1OCC(c2cccs2)C1c1[c]cc(Cl)cc1 + hydrogen atom, [H] | 4.902
C-H: O=C1OCC(c2cccs2)C1c1c[c]c(Cl)cc1 + hydrogen atom, [H] | 4.966
C-H: O=C1OCC(c2[c]ccs2)C1c1ccc(Cl)cc1 + hydrogen atom, [H] | 5.013
C-H: O=C1OCC(c2c[c]cs2)C1c1ccc(Cl)cc1 + hydrogen atom, [H] | 5.021
C-H: O=C1OCC(c2cc[c]s2)C1c1ccc(Cl)cc1 + hydrogen atom, [H] | 5.110

### CC(Br)CC(F)(F)F

C-Br: C[CH]CC(F)(F)F + bromine atom, [Br] | 2.985
C-C: methyl radical, [CH3] + FC(F)(F)C[CH]Br | 3.876
C-C: C[CH]Br + [CH2]C(F)(F)F | 3.898
C-H: C[C](Br)CC(F)(F)F + hydrogen atom, [H] | 4.196
C-C: [CH2]C(C)Br + F[C](F)F | 4.197
C-H: [CH2]C(Br)CC(F)(F)F + hydrogen atom, [H] | 4.321
C-H: CC(Br)[CH]C(F)(F)F + hydrogen atom, [H] | 4.338
C-F: CC(Br)C[C](F)F + fluorine atom, [F] | 5.490

### ON=C(CC1CCC1)c1ccncc1

N-O: hydroxyl radical, [OH] + [N]=C(CC1CCC1)c1ccncc1 | 2.718
C-C: [CH2]C(=NO)c1ccncc1 + [CH]1CCC1 | 3.389
O-H: [O]N=C(CC1CCC1)c1ccncc1 + hydrogen atom, [H] | 3.603
C-H: ON=C([CH]C1CCC1)c1ccncc1 + hydrogen atom, [H] | 3.771
C-C: ON=[C]c1ccncc1 + [CH2]C1CCC1 | 4.106
C-H: ON=C(C[C]1CCC1)c1ccncc1 + hydrogen atom, [H] | 4.254
C-H: ON=C(CC1C[CH]C1)c1ccncc1 + hydrogen atom, [H] | 4.342
C-H: ON=C(CC1[CH]CC1)c1ccncc1 + hydrogen atom, [H] | 4.357
C-H: ON=C(CC1CCC1)c1c[c]ncc1 + hydrogen atom, [H] | 4.653
C-C: ON=[C]CC1CCC1 + [c]1ccncc1 | 4.719
C-H: ON=C(CC1CCC1)c1[c]cncc1 + hydrogen atom, [H] | 4.865

### CC#CC=C(C)c1ccc(Cl)cc1

C-H: [CH2]C(=CC#CC)c1ccc(Cl)cc1 + hydrogen atom, [H] | 3.678
C-H: [CH2]C#CC=C(C)c1ccc(Cl)cc1 + hydrogen atom, [H] | 3.742
C-C: CC#CC=[C]c1ccc(Cl)cc1 + methyl radical, [CH3] | 4.213
C-Cl: CC#CC=C(C)c1cc[c]cc1 + chlorine atom, [Cl] | 4.218
C-H: CC#C[C]=C(C)c1ccc(Cl)cc1 + hydrogen atom, [H] | 4.374
C-H: CC#CC=C(C)c1[c]cc(Cl)cc1 + hydrogen atom, [H] | 4.865
C-H: CC#CC=C(C)c1c[c]c(Cl)cc1 + hydrogen atom, [H] | 4.955
C-C: C[C]=CC#CC + Clc1cc[c]cc1 | 5.033
C-C: methyl radical, [CH3] + [C]#CC=C(C)c1ccc(Cl)cc1 | 5.197
C-C: [C]#CC + [CH]=C(C)c1ccc(Cl)cc1 | 6.050

### O=C(CF)Nc1cccc(F)c1

C-N: O=[C]CF + [NH]c1cccc(F)c1 | 3.797
C-C: O=[C]Nc1cccc(F)c1 + [CH2]F | 3.867
C-H: O=C([CH]F)Nc1cccc(F)c1 + hydrogen atom, [H] | 4.131
N-H: O=C(CF)[N]c1cccc(F)c1 + hydrogen atom, [H] | 4.382
C-F: [CH2]C(=O)Nc1cccc(F)c1 + fluorine atom, [F] | 4.693
C-H: O=C(CF)Nc1c[c]cc(F)c1 + hydrogen atom, [H] | 4.914
C-H: O=C(CF)Nc1[c]ccc(F)c1 + hydrogen atom, [H] | 4.956
C-N: [NH]C(=O)CF + Fc1c[c]ccc1 | 4.966
C-H: O=C(CF)Nc1cc[c]c(F)c1 + hydrogen atom, [H] | 5.030
C-H: O=C(CF)Nc1[c]c(F)ccc1 + hydrogen atom, [H] | 5.048
C-F: O=C(CF)Nc1c[c]ccc1 + fluorine atom, [F] | 5.486